Geometry (calculated, isolated molecules, Å, at the energy minimum):

Cc1ccc(C(C)C)o1, C8H12O:

21
Cc1ccc(C(C)C)o1
C 0.35 2.12 -2.64
C -0.28 1.27 -1.60
C -1.55 0.83 -1.39
C -1.51 0.04 -0.19
C -0.23 0.06 0.25
C 0.48 -0.55 1.40
C 1.59 -1.49 0.92
C -0.50 -1.28 2.31
O 0.54 0.81 -0.60
H 1.14 1.57 -3.15
H 0.78 3.02 -2.20
H -0.40 2.41 -3.37
H -2.40 1.03 -2.01
H -2.33 -0.47 0.28
H 0.95 0.26 1.97
H 2.14 -1.90 1.77
H 2.29 -0.98 0.27
H 1.16 -2.33 0.37
H 0.02 -1.71 3.16
H -1.27 -0.61 2.68
H -0.98 -2.09 1.77

Rotational constants (GHz): 3.582, 1.060, 0.871

CC(=O)OC[C@H](CCO)OC(C)=O, C8H14O5:

27
CC(=O)OC[C@H](CCO)OC(C)=O
C 1.04 -4.00 -0.12
C -0.21 -3.19 -0.35
O -1.31 -3.64 -0.54
O 0.06 -1.87 -0.31
C -1.08 -1.03 -0.51
C -0.63 0.41 -0.43
C 0.49 0.75 -1.40
C 0.86 2.22 -1.42
O -0.23 3.05 -1.78
O -0.20 0.64 0.93
C -0.54 1.81 1.49
C -0.08 1.86 2.92
O -1.13 2.69 0.93
H 0.80 -5.05 -0.17
H 1.45 -3.75 0.86
H 1.78 -3.74 -0.87
H -1.82 -1.24 0.26
H -1.52 -1.23 -1.48
H -1.50 1.04 -0.63
H 0.15 0.46 -2.40
H 1.37 0.15 -1.16
H 1.63 2.38 -2.16
H 1.27 2.52 -0.45
H -0.77 3.16 -0.99
H -0.38 2.81 3.36
H 1.01 1.77 2.95
H -0.50 1.03 3.47

Rotational constants (GHz): 1.212, 0.414, 0.354

C=C[C@H]1CO[C@H]2[C@@H](S)C[C@H](CCO)[C@H]3C[C@H](C)C[C@]123, C16H26O2S:

45
C=C[C@H]1CO[C@H]2[C@@H](S)C[C@H](CCO)[C@H]3C[C@H](C)C[C@]123
C 0.51 -3.29 0.86
C -0.33 -2.27 1.02
C -1.22 -1.76 -0.07
C -2.67 -1.69 0.43
O -2.75 -0.44 1.10
C -2.09 0.51 0.26
C -1.44 1.58 1.13
S -2.65 2.36 2.24
C -0.22 1.03 1.88
C 0.91 0.57 0.92
C 2.05 1.59 0.88
C 2.90 1.57 2.13
O 3.95 2.52 2.09
C 0.34 0.35 -0.48
C 1.15 -0.44 -1.51
C 0.13 -0.69 -2.66
C 0.48 0.07 -3.93
C -1.24 -0.27 -2.08
C -1.05 -0.29 -0.56
H 0.63 -3.78 -0.10
H 1.11 -3.66 1.69
H -0.44 -1.81 2.00
H -1.13 -2.44 -0.92
H -2.92 -2.47 1.14
H -3.37 -1.72 -0.41
H -2.84 0.97 -0.40
H -1.14 2.40 0.48
H -3.11 1.21 2.76
H -0.57 0.22 2.51
H 0.14 1.81 2.55
H 1.32 -0.38 1.29
H 1.63 2.59 0.73
H 2.70 1.39 0.02
H 2.28 1.72 3.02
H 3.39 0.60 2.23
H 3.56 3.40 2.06
H 0.21 1.36 -0.91
H 2.03 0.09 -1.86
H 1.48 -1.38 -1.07
H 0.11 -1.76 -2.89
H 1.43 -0.27 -4.34
H 0.56 1.14 -3.72
H -0.29 -0.06 -4.69
H -2.06 -0.92 -2.42
H -1.48 0.75 -2.41

Rotational constants (GHz): 0.342, 0.306, 0.228

C=C[C@H]1CO[C@@H]2[C@H](S)C[C@H](CCO)[C@@H]3C[C@H](C)C[C@@]132, C16H26O2S:

45
C=C[C@H]1CO[C@@H]2[C@H](S)C[C@H](CCO)[C@@H]3C[C@H](C)C[C@@]132
C 0.93 -2.96 2.26
C -0.06 -2.43 1.54
C -0.01 -2.25 0.06
C -1.18 -2.98 -0.66
O -2.10 -1.98 -1.12
C -1.74 -0.78 -0.47
C -2.40 0.47 -1.01
S -2.61 0.53 -2.82
C -1.58 1.70 -0.57
C -0.77 1.42 0.71
C -0.23 2.72 1.30
C 0.53 2.52 2.60
O -0.35 1.90 3.53
C 0.33 0.37 0.45
C 1.54 0.92 -0.34
C 1.89 -0.15 -1.37
C 2.73 0.35 -2.53
C 0.50 -0.64 -1.78
C -0.22 -0.79 -0.43
H 1.84 -3.30 1.79
H 0.84 -3.08 3.33
H -0.96 -2.11 2.05
H 0.95 -2.63 -0.30
H -0.83 -3.53 -1.53
H -1.69 -3.66 0.01
H -2.08 -0.84 0.58
H -3.40 0.54 -0.58
H -3.13 -0.69 -2.95
H -2.24 2.55 -0.41
H -0.89 1.98 -1.37
H -1.45 1.01 1.46
H 0.43 3.22 0.59
H -1.07 3.39 1.49
H 1.41 1.90 2.44
H 0.86 3.49 2.98
H 0.12 1.76 4.35
H 0.67 -0.02 1.41
H 2.38 1.18 0.30
H 1.26 1.83 -0.88
H 2.42 -0.96 -0.87
H 2.92 -0.44 -3.26
H 2.22 1.17 -3.05
H 3.70 0.73 -2.18
H 0.02 0.12 -2.40
H 0.51 -1.56 -2.36

Rotational constants (GHz): 0.369, 0.304, 0.266

CC(=O)C(O)O, C3H6O3:

12
CC(=O)C(O)O
C -0.43 -0.63 -1.49
C -0.71 -0.16 -0.10
O -1.74 -0.36 0.49
C 0.41 0.60 0.63
O -0.02 1.03 1.86
O 1.47 -0.33 0.70
H 0.42 -1.30 -1.47
H -0.15 0.22 -2.12
H -1.30 -1.12 -1.90
H 0.72 1.48 0.05
H -0.81 0.52 2.07
H 2.14 0.05 1.27

Rotational constants (GHz): 5.185, 3.310, 2.270